# Calculated bonds broken and formed (isolated molecules, 298.15 K, bond dissociation enthalpies in kcal/mol, ±0.5 kcal/mol)

C=CCNC(C)=O + methane (C) → C=CCNC + acetaldehyde (CC=O): ΔH 30.1 kcal/mol
  broken: N-C in C=CCNC(C)=O 96.4, C-H in methane (C) 104.7
  formed: N-C in C=CCNC 81.9, C-H in acetaldehyde (CC=O) 89.1

O=C(O)CCP(=O)(O)O + chloromethane (CCl) → COP(=O)(O)CCC(=O)O + hydrogen chloride (Cl): ΔH 3.6 kcal/mol
  broken: O-H in O=C(O)CCP(=O)(O)O 114.7, C-Cl in chloromethane (CCl) 83.6
  formed: O-C in COP(=O)(O)CCC(=O)O 91.7, H-Cl in hydrogen chloride (Cl) 103.0

OCC(Br)C1CO1 + methane (C) → CCC(Br)C1CO1 + water (O): ΔH -9.2 kcal/mol
  broken: C-O in OCC(Br)C1CO1 94.1, C-H in methane (C) 104.7
  formed: C-C in CCC(Br)C1CO1 89.4, O-H in water (O) 118.6